Conformers (computed, isolated molecules, atoms numbered as in the SMILES, hydrogens last, from a machine-learned potential, ±0.004 eV)

CC(=O)O/N=C\C=C\CN:

conformer	shape	ΔE (eV)
1	C1-C2-O4-N5 0°; C2-O4-N5-C6 -180°; N5-C6-C7-C8 180°; C7-C8-C9-N10 0°; C8-C9-N10-H19 59°	0.000
2	C1-C2-O4-N5 0°; C2-O4-N5-C6 180°; N5-C6-C7-C8 -179°; C7-C8-C9-N10 -125°; C8-C9-N10-H19 -172°	0.011
3	C1-C2-O4-N5 1°; C2-O4-N5-C6 -179°; N5-C6-C7-C8 -178°; C7-C8-C9-N10 -3°; C8-C9-N10-H19 -69°	0.018
4	C1-C2-O4-N5 0°; C2-O4-N5-C6 180°; N5-C6-C7-C8 180°; C7-C8-C9-N10 117°; C8-C9-N10-H19 -55°	0.026
5	C1-C2-O4-N5 -180°; C2-O4-N5-C6 -179°; N5-C6-C7-C8 179°; C7-C8-C9-N10 -5°; C8-C9-N10-H19 173°	0.049

CC(=O)O/N=C/C=C/F:

conformer	shape	ΔE (eV)
1	C1-C2-O4-N5 0°; C2-O4-N5-C6 -180°; N5-C6-C7-C8 180°	0.000
2	C1-C2-O4-N5 -180°; C2-O4-N5-C6 179°; N5-C6-C7-C8 -180°	0.009
3	C1-C2-O4-N5 -179°; C2-O4-N5-C6 -179°; N5-C6-C7-C8 -2°	0.113
4	C1-C2-O4-N5 0°; C2-O4-N5-C6 -179°; N5-C6-C7-C8 -1°	0.130

CC(=O)O/N=C\C=C/F:

conformer	shape	ΔE (eV)
1	C1-C2-O4-N5 0°; C2-O4-N5-C6 179°; N5-C6-C7-C8 -180°	0.000
2	C1-C2-O4-N5 -180°; C2-O4-N5-C6 -179°; N5-C6-C7-C8 180°	0.044
3	C1-C2-O4-N5 -3°; C2-O4-N5-C6 177°; N5-C6-C7-C8 -49°	0.228
4	C1-C2-O4-N5 -179°; C2-O4-N5-C6 -177°; N5-C6-C7-C8 48°	0.232

CC(=O)O/N=C\C=C\F:

conformer	shape	ΔE (eV)
1	C1-C2-O4-N5 0°; C2-O4-N5-C6 180°; N5-C6-C7-C8 180°	0.000
2	C1-C2-O4-N5 180°; C2-O4-N5-C6 180°; N5-C6-C7-C8 -180°	0.027
3	C1-C2-O4-N5 1°; C2-O4-N5-C6 -179°; N5-C6-C7-C8 0°	0.050

CC(=O)O/N=C/C=C/N(C)C:

conformer	shape	ΔE (eV)
1	C1-C2-O4-N5 -1°; C2-O4-N5-C6 179°; N5-C6-C7-C8 179°; C7-C8-N9-C10 -156°	0.000
2	C1-C2-O4-N5 179°; C2-O4-N5-C6 176°; N5-C6-C7-C8 179°; C7-C8-N9-C10 -8°	0.027
3	C1-C2-O4-N5 175°; C2-O4-N5-C6 171°; N5-C6-C7-C8 10°; C7-C8-N9-C10 -6°	0.112
4	C1-C2-O4-N5 -1°; C2-O4-N5-C6 -178°; N5-C6-C7-C8 13°; C7-C8-N9-C10 -6°	0.112
5	C1-C2-O4-N5 -175°; C2-O4-N5-C6 -172°; N5-C6-C7-C8 -11°; C7-C8-N9-C10 156°	0.113

CC(=O)O/N=C/C=C\N(C)C:

conformer	shape	ΔE (eV)
1	C1-C2-O4-N5 1°; C2-O4-N5-C6 -178°; N5-C6-C7-C8 179°; C7-C8-N9-C10 4°	0.000
2	C1-C2-O4-N5 -177°; C2-O4-N5-C6 -174°; N5-C6-C7-C8 179°; C7-C8-N9-C10 5°	0.039
3	C1-C2-O4-N5 178°; C2-O4-N5-C6 -180°; N5-C6-C7-C8 178°; C7-C8-N9-C10 157°	0.040